Reaction enthalpies from bond strengths, calculated (isolated molecules, 298.15 K, bond dissociation enthalpies in kcal/mol, machine-learned potential, ±0.5 kcal/mol)

CN(C)C1COCC1F + ClCl -> CN(C)C1COCC1(F)Cl + Cl
Broken: C-H in CN(C)C1COCC1F 100.9, Cl-Cl in ClCl 57.8
Formed: C-Cl in CN(C)C1COCC1(F)Cl 84.1, H-Cl in Cl 103.0
ΔH = 158.7 - 187.1 = -28.4 kcal/mol

CSCS(=O)(=O)NCC#N + C -> CNS(=O)(=O)CSC + CC#N
Broken: N-C in CSCS(=O)(=O)NCC#N 81.3, C-H in C 104.7
Formed: N-C in CNS(=O)(=O)CSC 90.8, C-H in CC#N 96.3
ΔH = 186.0 - 187.1 = -1.1 kcal/mol

CC(=O)CC(=O)Cc1cccs1 + ClCl -> CC(=O)Cl + O=C(CCl)Cc1cccs1
Broken: C-C in CC(=O)CC(=O)Cc1cccs1 78.2, Cl-Cl in ClCl 57.8
Formed: C-Cl in CC(=O)Cl 84.2, C-Cl in O=C(CCl)Cc1cccs1 76.3
ΔH = 136.0 - 160.5 = -24.5 kcal/mol

CC(=O)CC=S + N -> NC(=O)CC=S + C
Broken: C-C in CC(=O)CC=S 84.7, N-H in N 107.2
Formed: C-N in NC(=O)CC=S 99.0, C-H in C 104.7
ΔH = 191.9 - 203.7 = -11.8 kcal/mol

C=CC1C(=O)OCC1N(C)C + CCl -> C=CC + CN(C)C1COC(=O)C1Cl
Broken: C-C in C=CC1C(=O)OCC1N(C)C 95.8, C-Cl in CCl 83.6
Formed: C-C in C=CC 101.1, C-Cl in CN(C)C1COC(=O)C1Cl 76.5
ΔH = 179.4 - 177.6 = 1.8 kcal/mol